**Bonds broken and formed, computed (gas phase, 298.15 K, bond dissociation enthalpies in kJ/mol, machine-learned potential, ±2 kJ/mol)**

CC(C)(C)c1nccs1 + F → CF + CC(C)c1nccs1
Broken: C-C in CC(C)(C)c1nccs1 306.3, F-H in F 570.3
Formed: C-F in CF 461.5, C-H in CC(C)c1nccs1 347.8
ΔH = 876.6 - 809.3 = 67.3 kJ/mol

O=CC=CC=CCF + C → CF + CC=CC=CC=O
Broken: F-C in O=CC=CC=CCF 377.1, C-H in C 438.0
Formed: F-C in CF 461.5, C-H in CC=CC=CC=O 339.0
ΔH = 815.1 - 800.5 = 14.6 kJ/mol